Geometry and vibrations (calculated, gas phase, Å, at the energy minimum)

Oc1ncccc1C1CC1, C8H9NO

19
Oc1ncccc1C1CC1
C 1.9512 1.0290 0.9308
C -1.1457 -0.3921 -0.7450
H -0.0984 0.3873 -2.5367
C -1.8994 0.7884 -1.3057
C 0.2598 -1.0576 1.2206
H -0.2377 -2.5876 2.1537
H 2.6469 1.8500 0.8470
C -1.0356 -0.0366 -2.2069
H -2.9704 0.6977 -1.3983
C 0.8910 0.8868 0.0374
C 2.0921 0.0894 1.9337
H 2.8964 0.1532 2.6534
C 0.0054 -0.1727 0.1598
H 0.7579 1.6096 -0.7573
H -1.5458 1.7699 -1.0258
H -1.7341 -1.2644 -0.5106
N 1.2553 -0.9468 2.0799
O -0.5740 -2.1109 1.3867
H -1.5149 -0.6926 -2.9167

Frequencies (harmonic, cm-1): 45, 128, 184, 231, 309, 368, 470, 505, 524, 546, 581, 600, 727, 784, 801, 804, 833, 874, 921, 928, 957, 984, 1052, 1064, 1076, 1093, 1109, 1143, 1183, 1208, 1209, 1239, 1300, 1329, 1361, 1421, 1477, 1488, 1508, 1522, 1639, 1656, 3144, 3148, 3177, 3188, 3213, 3216, 3231, 3246, 3791
Zero-point energy: 98.0 kcal/mol
Entropy at 298.15 K (vibrations below 60 cm^-1 counted as 60): 376.4 J/(mol K)
Rotational constants (GHz): 2.432, 1.111, 0.811

N/C=C/C=C/S, C4H7NS

13
N/C=C/C=C/S
C -1.1390 1.6730 -0.1954
H 0.3292 -3.0168 0.8246
H 1.9279 -0.8942 -0.4389
C 1.0434 -1.2795 0.0526
S -1.1736 3.2515 -0.9693
H 0.8156 1.2342 -0.7973
H 1.8055 -3.1607 0.0603
C -0.0768 0.8602 -0.3059
N 1.1876 -2.5564 0.5722
H -1.6982 3.9346 0.0547
C -0.0439 -0.4997 0.1806
H -2.0477 1.3414 0.2901
H -0.9299 -0.8877 0.6717

Frequencies (harmonic, cm-1): 99, 119, 172, 217, 283, 334, 381, 398, 545, 602, 776, 837, 850, 935, 948, 992, 1063, 1181, 1195, 1272, 1316, 1336, 1375, 1632, 1661, 1717, 2693, 3145, 3152, 3171, 3177, 3575, 3685
Zero-point energy: 64.1 kcal/mol
Entropy at 298.15 K (vibrations below 60 cm^-1 counted as 60): 355.7 J/(mol K)
Rotational constants (GHz): 24.839, 0.851, 0.826

N/C=C\C=C\S, C4H7NS

13
N/C=C\C=C\S
H -2.3964 0.4969 -1.3506
H 0.2936 1.6706 -1.3398
C -0.9559 -0.2902 -0.0413
H 2.9991 -0.5565 1.2829
C 0.7621 -1.1556 1.4849
H -1.6985 -0.9298 0.4147
C -1.3633 0.5221 -1.0343
H 0.0236 -1.7506 2.0078
H -1.0474 2.1514 -2.1940
S 2.3669 -1.3524 2.1527
N -0.5596 1.3752 -1.7829
H 1.1733 0.1978 -0.0504
C 0.4025 -0.3789 0.4503

Frequencies (harmonic, cm-1): 94, 125, 155, 231, 295, 310, 387, 494, 612, 633, 745, 808, 811, 929, 949, 961, 1043, 1119, 1200, 1280, 1315, 1328, 1446, 1631, 1660, 1708, 2703, 3141, 3173, 3184, 3204, 3579, 3683
Zero-point energy: 64.2 kcal/mol
Entropy at 298.15 K (vibrations below 60 cm^-1 counted as 60): 356.8 J/(mol K)
Rotational constants (GHz): 11.026, 1.015, 0.930

COc1nnc(NCc2ccccc2)c(B(O)O)c1P(C)C, C14H19BN3O3P

41
COc1nnc(NCc2ccccc2)c(B(O)O)c1P(C)C
H 5.4413 0.1464 1.6335
P 3.2015 0.9119 1.2460
O 2.4020 3.0731 -0.7675
H 4.3633 -1.2491 1.3857
C -4.3876 -0.7447 0.3154
C -4.8167 1.4983 -0.4411
C -3.4062 -0.8906 -0.6594
N 0.4317 -1.8511 -0.0257
C -3.8388 1.3482 -1.4176
C 2.7054 0.6382 2.9862
C 4.6063 -0.2441 1.0520
H -3.6389 2.1622 -2.1049
C 1.8412 0.0871 0.3134
H 2.3068 -3.6522 2.5416
C -2.0390 0.0434 -2.5794
H -1.8263 -0.9970 -2.8040
H -4.6009 -1.5640 0.9877
B 1.6493 2.1336 -1.3759
N -0.7790 0.6889 -2.1929
C -5.0913 0.4493 0.4299
H 1.7708 1.1650 3.1744
H 1.7329 -3.8693 0.8623
H -2.3658 0.5347 -3.4956
H 0.6136 -3.2851 2.0994
H 3.4737 1.0853 3.6171
H -2.8448 -1.8103 -0.7395
H 2.5909 -0.4129 3.2334
H 0.7552 1.7015 -3.0457
H -0.9249 1.6646 -1.9727
C 1.6487 -3.2724 1.7670
O 2.0871 -1.9331 1.5323
C 0.0288 0.0615 -1.2352
N -0.3008 -1.1740 -0.9253
H -5.8530 0.5603 1.1887
C 1.1639 0.7566 -0.6961
H 4.9069 -0.2651 0.0056
H 2.7543 2.7767 0.0848
C -3.1204 0.1575 -1.5333
H -5.3677 2.4252 -0.3662
O 1.3153 2.3889 -2.6685
C 1.4111 -1.2432 0.5903

Frequencies (harmonic, cm-1): 17, 22, 40, 47, 65, 87, 91, 105, 143, 152, 166, 172, 179, 188, 197, 210, 231, 244, 270, 292, 307, 347, 363, 376, 399, 411, 425, 440, 474, 501, 521, 554, 610, 628, 631, 644, 679, 693, 706, 712, 715, 740, 763, 766, 800, 815, 833, 839, 860, 878, 894, 908, 934, 941, 977, 987, 990, 1007, 1019, 1050, 1061, 1089, 1106, 1108, 1131, 1172, 1177, 1184, 1190, 1200, 1219, 1234, 1243, 1314, 1325, 1330, 1335, 1349, 1357, 1368, 1384, 1396, 1461, 1464, 1472, 1476, 1481, 1486, 1489, 1491, 1494, 1510, 1518, 1532, 1566, 1583, 1633, 1653, 3042, 3044, 3057, 3068, 3125, 3127, 3139, 3148, 3154, 3157, 3158, 3165, 3181, 3192, 3203, 3209, 3545, 3627, 3749
Zero-point energy: 205.5 kcal/mol
Entropy at 298.15 K (vibrations below 60 cm^-1 counted as 60): 646.9 J/(mol K)
Rotational constants (GHz): 0.387, 0.166, 0.138